## Reaction energies (calculated, gas phase, 298.15 K, machine-learned potential, ±3 kJ/mol)

{"reaction": "COC=CN(C)C + ClCl -> COC=CN(C)CCl + Cl", "type": "chlorination of a saturated carbon", "reaction_enthalpy_kj_per_mol": -142}
{"reaction": "COC=CN(C)C + BrBr -> COC(Br)C(Br)N(C)C", "type": "addition of bromine to the C=C bond", "reaction_enthalpy_kj_per_mol": -140}
{"reaction": "COCC(C)CCc1ccccc1 + ClCl -> COCC(C)C(Cl)Cc1ccccc1 + Cl", "type": "chlorination of a saturated carbon", "reaction_enthalpy_kj_per_mol": -129}
{"reaction": "COCC(C)CCc1ccccc1 + C -> CCCCc1ccccc1 + CCOC", "type": "exchange of groups with methane", "reaction_enthalpy_kj_per_mol": 17}
{"reaction": "CP(C)c1cccc2nccnc12 + O[N+](=O)[O-] -> CP(C)c1cccc2ncc([N+](=O)[O-])nc12 + O", "type": "nitration of the aromatic ring with nitric acid", "reaction_enthalpy_kj_per_mol": -119}
{"reaction": "CP(C)c1cccc2nccnc12 + ClCl -> CP(C)c1c(Cl)ccc2nccnc12 + Cl", "type": "chlorination of the aromatic ring", "reaction_enthalpy_kj_per_mol": -110}
{"reaction": "COC(=O)CC=COO + BrBr -> COC(=O)CC(Br)C(Br)OO", "type": "addition of bromine to the C=C bond", "reaction_enthalpy_kj_per_mol": -115}
{"reaction": "COC(=O)CC=COO + Br -> COC(=O)CC(Br)COO", "type": "addition of hydrogen bromide to the C=C bond", "reaction_enthalpy_kj_per_mol": -79}
{"reaction": "CC(=O)Nc1cccc(CCC(N)=O)c1 + O[N+](=O)[O-] -> CC(=O)Nc1ccc([N+](=O)[O-])c(CCC(N)=O)c1 + O", "type": "nitration of the aromatic ring with nitric acid", "reaction_enthalpy_kj_per_mol": -122}
{"reaction": "CC(=O)Nc1cccc(CCC(N)=O)c1 + C -> CC(N)=O + CCc1cccc(NC(C)=O)c1", "type": "exchange of groups with methane", "reaction_enthalpy_kj_per_mol": 23}
{"reaction": "CCC1CCCC(C=O)N1 + ClCl -> O=CC1CCCC(CCCl)N1 + Cl", "type": "chlorination of a saturated carbon", "reaction_enthalpy_kj_per_mol": -121}
{"reaction": "CCC1CCCC(C=O)N1 + C -> C=O + CCC1CCCC(C)N1", "type": "exchange of groups with methane", "reaction_enthalpy_kj_per_mol": 39}